Acidities of NCC1CC(Cl)CO1, computed (isolated molecules, 298.15 K, ±1.9 kJ/mol)

ion formed: atom, deprotonation enthalpy (kJ/mol)
[NH-]CC1CC(Cl)CO1: N, 1617